Bonds broken and formed (calculated, isolated molecules, 298.15 K, bond dissociation enthalpies in kcal/mol, machine-learned potential, ±0.6 kcal/mol):

C=Cc1cccc(C(=O)OCS)c1 + hydrogen peroxide, OO → C=Cc1cccc(O)c1 + O=C(O)OCS: ΔH -65.2 kcal/mol
  broken: C-C in C=Cc1cccc(C(=O)OCS)c1 108.5, O-O in hydrogen peroxide, OO 50.1
  formed: C-O in C=Cc1cccc(O)c1 111.4, C-O in O=C(O)OCS 112.4

C=Cc1cccc(C(=O)OC[N+](=O)[O-])c1 + chlorine, ClCl → hydrogen chloride, Cl + C=Cc1cc(C(=O)OC[N+](=O)[O-])ccc1Cl: ΔH -28.5 kcal/mol
  broken: H-C in C=Cc1cccc(C(=O)OC[N+](=O)[O-])c1 113.2, Cl-Cl in chlorine, ClCl 57.8
  formed: H-Cl in hydrogen chloride, Cl 103.0, C-Cl in C=Cc1cc(C(=O)OC[N+](=O)[O-])ccc1Cl 96.5